**Computed isomers of C6H7NO3S (isolated molecules, 298.15 K, ±0.2 kcal/mol)**

isomer: ΔH relative to the lowest isomer listed (kcal/mol)
- CC(=O)[C@H]1C(=O)NC(=O)[C@@H]1S: 0.0
- CC(=O)[C@H]1C(=O)NC(=O)[C@H]1S: 2.5